Relaxed molecules: calculated positions (Å); atoms in no particular order

atom x y z
C1 -0.099 1.179 1.494
C2 0.125 0.185 -1.524
C3 -0.412 -1.227 -1.566
H4 0.917 3.618 3.314
H5 -1.641 -0.092 0.733
C6 1.091 2.658 2.843
H7 0.991 0.195 -0.863
C8 -1.350 0.954 0.695
O9 -1.471 -1.603 -1.138
O10 0.832 0.411 1.525
H11 1.298 1.894 3.586
H12 -0.066 -3.787 -1.168
H13 0.468 0.464 -2.519
O14 -0.118 2.352 2.137
H15 1.924 2.714 2.147
S16 -1.069 1.429 -1.029
O17 0.490 -2.037 -2.139
C18 0.107 -3.417 -2.176
H19 -0.799 -3.541 -2.763
H20 0.939 -3.937 -2.638
H21 -2.157 1.590 1.048

Bonds of each atom but hydrogen, with their lengths:
C1: C8 1.501, O10 1.207, O14 1.338
C2: C3 1.511, H7 1.089, H13 1.089, S16 1.794
C3: C2 1.511, O9 1.203, O17 1.341
C6: H4 1.083, H11 1.086, O14 1.433, H15 1.087
C8: C1 1.501, H5 1.086, S16 1.810, H21 1.086
O9: C3 1.203
O10: C1 1.207
O14: C1 1.338, C6 1.433
S16: C2 1.794, C8 1.810
O17: C3 1.341, C18 1.433
C18: H12 1.088, O17 1.433, H19 1.087, H20 1.084

Double bonds: C1=O10, C3=O9

SMILES: COC(=O)CSCC(=O)OC

Atoms in the order of the SMILES: C18, O17, C3, O9, C2, S16, C8, C1, O10, O14, C6

atom x y z
H1 -1.678 -1.251 0.823
C2 -0.400 0.348 0.183
C3 0.805 -0.196 0.859
C4 1.553 -1.518 -1.098
H5 2.349 -2.703 -2.656
H6 0.704 -1.180 -1.679
H7 -1.392 2.975 -1.723
H8 2.521 -1.374 0.846
H9 -3.546 1.767 -1.576
C10 -1.458 2.051 -1.168
C11 1.673 -1.037 0.262
S12 -0.108 1.326 2.960
H13 0.532 1.367 4.133
C14 -1.620 -0.327 0.263
C15 -2.669 1.371 -1.085
H16 3.303 -2.699 -1.073
C17 1.093 0.194 2.269
C18 -0.329 1.542 -0.536
H19 -3.687 -0.349 -0.302
H20 0.614 2.068 -0.596
C21 2.450 -2.352 -1.641
C22 -2.748 0.181 -0.369
O23 2.039 -0.203 2.903

Bonds of each atom but hydrogen, with their lengths:
C2: C3 1.485, C14 1.397, C18 1.396
C3: C2 1.485, C11 1.348, C17 1.491
C4: H6 1.083, C11 1.448, C21 1.340
C10: H7 1.080, C15 1.391, C18 1.390
C11: C3 1.348, C4 1.448, H8 1.083
S12: H13 1.337, C17 1.789
C14: H1 1.082, C2 1.397, C22 1.389
C15: H9 1.080, C10 1.391, C22 1.391
C17: C3 1.491, S12 1.789, O23 1.206
C18: C2 1.396, C10 1.390, H20 1.081
C21: C4 1.340, H5 1.079, H16 1.082
C22: C14 1.389, C15 1.391, H19 1.080
O23: C17 1.206

Double bonds: C3=C11, C4=C21, C17=O23
Aromatic bonds: C2:C14, C2:C18, C10:C15, C10:C18, C14:C22, C15:C22

SMILES: C=C/C=C(/C(=O)S)c1ccccc1

Atoms in the order of the SMILES: C21, C4, C11, C3, C17, O23, S12, C2, C18, C10, C15, C22, C14

atom x y z
C1 -0.483 1.068 1.112
H2 0.382 -1.481 0.525
H3 1.165 -2.024 -1.795
H4 1.426 -0.297 -0.268
H5 -0.460 -2.025 -1.673
N6 1.785 2.378 1.159
C7 0.780 1.808 1.153
C8 -0.604 0.271 -0.184
H9 -1.307 1.774 1.201
N10 0.360 -1.436 -1.629
H11 -0.598 0.924 -1.052
C12 0.458 -0.797 -0.329
H13 -0.528 0.396 1.969
Br14 -2.374 -0.557 -0.189

Bonds of each atom but hydrogen, with their lengths:
C1: C7 1.464, C8 1.526, H9 1.089, H13 1.090
N6: C7 1.155
C7: C1 1.464, N6 1.155
C8: C1 1.526, H11 1.086, C12 1.513, Br14 1.954
N10: H3 1.011, H5 1.011, C12 1.452
C12: H2 1.097, H4 1.091, C8 1.513, N10 1.452
Br14: C8 1.954

Triple bond: N6#C7

SMILES: N#CC[C@H](Br)CN

Atoms in the order of the SMILES: N6, C7, C1, C8, Br14, C12, N10

atom x y z
H1 2.719 1.436 0.667
C2 -0.603 -1.897 -0.170
H3 -1.114 1.800 -1.324
H4 -1.935 -0.352 -0.774
H5 0.321 -3.084 1.289
O6 -0.127 0.425 -0.133
H7 -1.085 -4.025 -0.292
C8 -1.288 -3.054 -0.773
H9 -0.576 -0.615 -1.866
H10 0.712 -1.270 1.360
O11 -2.025 -2.967 -1.729
C12 -0.326 1.691 -0.586
Si13 1.754 2.453 1.128
C14 0.191 -2.088 0.887
C15 -0.865 -0.574 -0.812
H16 1.208 2.006 2.427
H17 2.464 3.730 1.332
H18 0.170 3.684 -0.511
C19 0.407 2.704 -0.120

Bonds of each atom but hydrogen, with their lengths:
C2: C8 1.474, C14 1.336, C15 1.494
O6: C12 1.359, C15 1.416
C8: C2 1.474, H7 1.102, O11 1.210
O11: C8 1.210
C12: H3 1.085, O6 1.359, C19 1.334
Si13: H1 1.476, H16 1.478, H17 1.475, C19 1.853
C14: C2 1.336, H5 1.082, H10 1.079
C15: C2 1.494, H4 1.093, O6 1.416, H9 1.094
C19: C12 1.334, Si13 1.853, H18 1.081

Double bonds: C2=C14, C8=O11, C12=C19

SMILES: C=C(C=O)CO/C=C\[SiH3]

Atoms in the order of the SMILES: C14, C2, C8, O11, C15, O6, C12, C19, Si13